## Fish of single atoms of H, H14, computed

Start (Å):
H (2.63, 0.58, -0.01); H (1.36, 1.19, 0.02); H (0.14, 1.83, 0.07); H (-0.80, 1.21, 0.04); H (-1.70, 0.35, 0.08); H (-2.75, -0.60, 0.02); H (-3.82, -1.32, 0.09); H (-3.80, -0.07, 0.02); H (-3.83, 1.35, 0.01); H (-2.82, 0.68, -0.04); H (-0.90, -1.21, 0.00); H (0.20, -1.83, 0.07); H (1.29, -1.26, 0.17); H (2.59, -0.66, 0.00)

Relaxed: 7 H2
Energy released: 14.3 eV, ±2%

Relaxed positions (Å):
H 3.50 1.58 -0.02
H 2.90 2.00 -0.09
H 0.41 3.28 0.09
H -0.20 2.86 0.04
H -2.36 1.34 -0.05
H -3.56 -2.50 0.18
H -3.62 -1.76 0.26
H -5.74 -0.20 0.01
H -5.63 0.53 -0.03
H -3.10 1.39 -0.06
H -0.74 -2.25 -0.01
H -0.09 -2.60 -0.06
H 2.65 -1.79 0.21
H 3.36 -1.63 0.09